One bond to hydrogen stretched or pressed, calculated positions (bohr) and forces (hartree/bohr, ±0.00018). Atoms in the order of the SMILES, hydrogens last

molecule	bond	relaxed length (bohr)	length (bohr)	force on H, away from its neighbour (hartree/bohr)	energy above the relaxed shape (hartree)
N#CC[C@@H]1COC(=O)[C@H]1CC#N	C4–H15	2.066	1.900	0.0705	0.0053
CC(C)[C@@H](C=O)CF	C1–H10	2.059	1.812	0.1238	0.0134
CN(C)/C=C\C1CCC1	C3–H13	2.057	1.809	0.1252	0.0136
N#CC1=CCC[C@@H]1N	C5–H11	2.065	1.817	0.1216	0.0132

**N#CC[C@@H]1COC(=O)[C@H]1CC#N**

{"atoms": ["N", "C", "C", "C", "C", "O", "C", "O", "C", "C", "C", "N", "H", "H", "H", "H", "H", "H", "H", "H"],
 "positions": [[-4.99, 2.119, 3.022], [-4.149, 0.449, 1.889], [-2.95, -1.61, 0.488], [-0.066, -1.379, 0.53], [1.053, -1.52, 3.191], [3.454, -0.269, 3.045], [3.52, 1.284, 1.019], [5.315, 2.54, 0.48], [1.03, 1.116, -0.408], [1.505, 1.366, -3.239], [-0.834, 1.121, -4.687], [-2.724, 0.854, -5.75], [-3.526, -3.397, 1.335], [-3.653, -1.581, -1.446], [0.646, -2.796, -0.517], [1.386, -3.437, 3.837], [-0.128, -0.521, 4.556], [-0.146, 2.686, 0.248], [2.377, 3.186, -3.635], [2.821, -0.091, -3.87]],
 "forces": [[0.0007, -0.0013, -0.0008], [-0.0009, 0.0011, 0.0007], [-0.0002, 0.0014, 0.001], [-0.0253, 0.0495, 0.0367], [-0.0012, 0.0015, 0.0005], [0.0003, 0.0, -0.0003], [-0.0003, 0.0002, 0.0003], [0.0002, 0.0001, 0.0], [-0.0002, 0.0015, 0.0009], [0.0002, -0.001, 0.0001], [-0.0003, 0.0, -0.0004], [0.0002, 0.0, 0.0001], [0.0, -0.0003, 0.0001], [0.0, 0.0, -0.0001], [0.0263, -0.0528, -0.0387], [0.0001, -0.0004, 0.0001], [0.0003, -0.0003, 0.0001], [0.0002, 0.0001, -0.0001], [0.0002, 0.0003, 0.0], [-0.0003, 0.0003, 0.0]]}

**CC(C)[C@@H](C=O)CF**

{"atoms": ["C", "C", "C", "C", "C", "O", "C", "F", "H", "H", "H", "H", "H", "H", "H", "H", "H", "H", "H"],
 "positions": [[2.358, 2.811, -0.818], [0.823, 0.972, 0.787], [2.425, -1.3, 1.547], [-1.652, 0.186, -0.545], [-1.149, -1.378, -2.864], [-1.954, -3.497, -3.172], [-3.472, -1.194, 1.18], [-4.029, 0.335, 3.241], [3.105, 1.908, -2.513], [3.773, 3.434, 0.127], [1.223, 4.428, -1.401], [0.241, 1.96, 2.499], [1.404, -2.587, 2.786], [3.043, -2.367, -0.109], [4.108, -0.671, 2.55], [-2.568, 1.929, -1.196], [0.031, -0.487, -4.335], [-5.232, -1.621, 0.212], [-2.67, -2.948, 1.891]],
 "forces": [[-0.0917, -0.04, -0.0621], [-0.0022, -0.0008, -0.002], [-0.0001, -0.0002, -0.0007], [0.0, 0.0005, 0.001], [-0.0003, -0.0012, -0.0008], [0.0004, 0.001, 0.0003], [0.0006, 0.0001, -0.0002], [-0.0001, 0.0001, 0.0001], [-0.0016, -0.0007, -0.0011], [0.0964, 0.0423, 0.0652], [-0.0015, -0.0009, -0.0011], [0.0, 0.0002, 0.0004], [0.0002, 0.0001, -0.0001], [-0.0002, 0.0003, 0.0005], [0.0004, -0.0001, 0.0002], [0.0002, -0.0005, 0.0001], [-0.0001, 0.0, 0.0002], [-0.0005, -0.0001, -0.0001], [-0.0001, 0.0, 0.0]]}

**CN(C)/C=C\C1CCC1**

{"atoms": ["C", "N", "C", "C", "C", "C", "C", "C", "C", "H", "H", "H", "H", "H", "H", "H", "H", "H", "H", "H", "H", "H", "H", "H"],
 "positions": [[-3.04, 2.168, 1.393], [-4.052, 0.102, -0.074], [-6.388, 0.726, -1.356], [-2.439, -1.483, -1.399], [0.099, -1.687, -1.437], [2.127, -0.195, -0.168], [3.335, -1.205, 2.312], [5.909, -0.227, 1.358], [4.806, -0.282, -1.341], [-2.276, 3.69, 0.213], [-1.56, 1.486, 2.643], [-4.554, 2.952, 2.547], [-7.058, -0.753, -2.154], [-7.763, 1.404, 0.018], [-6.132, 2.191, -2.801], [-3.481, -2.847, -2.515], [0.779, -3.29, -2.519], [1.601, 1.773, 0.104], [2.603, -0.492, 4.099], [3.281, -3.264, 2.336], [7.577, -1.365, 1.741], [6.255, 1.702, 1.986], [5.133, -2.114, -2.225], [5.332, 1.208, -2.656]],
 "forces": [[-0.0001, -0.0009, 0.0005], [0.0017, 0.0021, 0.002], [0.043, 0.0977, 0.0521], [-0.0001, 0.0005, 0.0001], [-0.0007, -0.0002, 0.0], [0.0, -0.0001, -0.0001], [-0.0001, -0.0001, -0.0002], [0.0006, -0.0001, 0.0001], [0.0, 0.0002, 0.0005], [0.0003, 0.0005, -0.0003], [0.0, 0.0001, 0.0], [0.0002, -0.0002, -0.0002], [-0.0459, -0.1026, -0.0552], [0.0009, 0.0015, 0.0003], [0.0006, 0.0017, 0.001], [-0.0001, -0.0004, -0.0002], [0.0, 0.0, 0.0], [0.0, 0.0001, 0.0], [0.0, 0.0001, 0.0002], [0.0, -0.0003, 0.0], [-0.0003, 0.0001, 0.0], [-0.0001, 0.0, -0.0001], [-0.0001, -0.0002, -0.0003], [0.0001, 0.0002, -0.0001]]}

**N#CC1=CCC[C@@H]1N**

{"atoms": ["N", "C", "C", "C", "C", "C", "C", "N", "H", "H", "H", "H", "H", "H", "H", "H"],
 "positions": [[6.266, -1.892, -1.478], [4.364, -0.971, -0.909], [1.956, 0.072, -0.291], [1.517, 1.827, 1.477], [-1.252, 2.381, 1.722], [-2.413, 1.044, -0.586], [-0.47, -0.937, -1.458], [-1.133, -3.477, -0.613], [2.959, 2.68, 2.644], [-1.638, 4.405, 1.731], [-1.876, 1.726, 3.298], [-2.698, 2.415, -2.09], [-4.22, 0.149, -0.189], [-0.338, -1.005, -3.511], [0.139, -4.753, -1.258], [-1.079, -3.571, 1.299]],
 "forces": [[0.0014, -0.0007, -0.0004], [-0.0015, 0.0006, 0.0005], [-0.0002, 0.0002, 0.0005], [0.0019, 0.0, -0.0018], [0.039, 0.0435, -0.0998], [0.0006, 0.0005, -0.0011], [0.0003, 0.0, -0.0005], [-0.0002, -0.0003, 0.0005], [0.0, 0.0, -0.0001], [0.0009, 0.0005, -0.0021], [-0.0423, -0.0444, 0.105], [-0.0001, -0.0001, -0.0003], [0.0, 0.0, 0.0002], [0.0, 0.0, -0.0002], [0.0002, 0.0, -0.0001], [0.0, 0.0001, -0.0003]]}